Isomers, calculated (gas phase, 298.15 K)

C12H14N2O (±0.2 kcal/mol):

isomer: ΔH relative to the lowest isomer listed (kcal/mol)
C=C[C@H](N/C=C\c1ccccc1)C(N)=O: 0.3
C=C[C@H](N/C=C/c1ccccc1)C(N)=O: 0.0

C9H9NO3 (±0.6 kcal/mol):

CC(=O)Oc1cncc(C(C)=O)c1: 20.5
CC(=O)Oc1ncccc1C(C)=O: 17.2
O=CN(Cc1ccccc1)C(=O)O: 0.0

C10H13BO2 (±0.2 kcal/mol):

C/C(=C\c1ccc(C)cc1)B(O)O: 0.5
C/C(=C/c1ccc(C)cc1)B(O)O: 0.0

C13H14BN5O5 (±0.3 kcal/mol):

C#COB(O)[C@]12OC[C@H](C#C)C[C@@H]1C[C@@H](/C(O)=N\c1nn[nH]n1)O2: 6.4
C#COB(O)[C@]12OC[C@H](C#C)C[C@@H]1C[C@H](/C(O)=N\c1nn[nH]n1)O2: 5.5
C#COB(O)[C@]12OC[C@H](C#C)C[C@@H]1C[C@H](/C(O)=N/c1nn[nH]n1)O2: 1.3
C#COB(O)[C@]12OC[C@H](C#C)C[C@H]1C[C@H](/C(O)=N\c1nn[nH]n1)O2: 0.0

C10H15N3O4S (±0.8 kcal/mol):

CN(C[N+](=O)[O-])c1cc(SCCO)ccc1NO: 97.6
CS(=O)(=O)[C@H]1CCCN(CC(=O)c2conn2)C1: 46.5
COc1cccnc1S(=O)(=O)[C@](N)(C=O)N(C)C: 41.4
COc1ccc(/C(=N\O)N(C)C)c(S(N)(=O)=O)c1: 41.3
Cn1nc(O)c2c1[C@H](S(C)(=O)=O)C[C@@H](/C=N\O)C2: 39.0
O=S(=O)(CCCO)[C@H]1Cc2ncnnc2CCO1: 35.6
COC(=O)CC(C)(C)COCC(=O)c1nnns1: 31.2
CN(c1nnc(O)cc1S)[C@H]1CO[C@@H](O)C[C@H]1O: 18.9
COC(=O)[C@H]1COCC[C@@H]1OCCc1nnsn1: 16.6
CS(=O)(=O)C1CCN(C(=O)Nc2ccon2)CC1: 14.9
O=S(=O)(N[C@H]1OCC[C@H]2CCO[C@H]21)c1ncc[nH]1: 11.0
CS(=O)(=O)c1n[nH]c(OC(=O)C2CCCCC2)n1: 0.0

C10H9F3N2 (±0.2 kcal/mol):

N/N=C\C=C/c1ccc(C(F)(F)F)cc1: 4.2
N/N=C/C=C\c1ccc(C(F)(F)F)cc1: 2.6
N/N=C\C=C\c1ccc(C(F)(F)F)cc1: 2.4
N/N=C/C=C/c1ccc(C(F)(F)F)cc1: 0.0

C15H22N2OS (±0.8 kcal/mol):

O[C@H](c1cc[nH]c1)[C@H]1[C@H]2CCCN[C@]23CCSC[C@H]13: 43.2
O=C(N[C@H]1CCC[C@H]2CCCCS[C@H]21)c1cc[nH]c1: 5.9
CCc1ccc(NC[C@H]2CC[C@@H](NC(C)=O)S2)cc1: 5.1
CC(C)(CNC(=O)Nc1ccccc1)[C@H]1CCSC1: 0.0

C5H6BrNO4 (±0.2 kcal/mol):

CC(=O)OCC(=O)O/N=C/Br: 2.0
CC(=O)OCC(=O)O/N=C\Br: 0.0